Calculated conformers (isolated molecules, atoms numbered as in the SMILES, hydrogens last, ±0.4 kJ/mol)

C=C(CO/C=C\[Si](C)(C)C)P(C)C

{"conformer": "1", "shape": "C1-C2-C3-O4 -4°; C2-C3-O4-C5 -79°; C3-O4-C5-C6 171°; C5-C6-Si7-C8 -58°; C1-C2-P11-C12 -141°", "delta_e_kj_per_mol": 0.0}
{"conformer": "2", "shape": "C1-C2-C3-O4 -3°; C2-C3-O4-C5 81°; C3-O4-C5-C6 -171°; C5-C6-Si7-C8 178°; C1-C2-P11-C12 -144°", "delta_e_kj_per_mol": 0.8}
{"conformer": "3", "shape": "C1-C2-C3-O4 -123°; C2-C3-O4-C5 -174°; C3-O4-C5-C6 -176°; C5-C6-Si7-C8 167°; C1-C2-P11-C12 -159°", "delta_e_kj_per_mol": 1.5}
{"conformer": "4", "shape": "C1-C2-C3-O4 102°; C2-C3-O4-C5 160°; C3-O4-C5-C6 168°; C5-C6-Si7-C8 180°; C1-C2-P11-C12 -149°", "delta_e_kj_per_mol": 4.1}

CCc1cc(C#N)nc(C(=O)OC)c1

{"conformer": "1", "shape": "C1-C2-C3-C4 89°; N8-C9-C10-O11 -180°; C9-C10-O12-C13 180°", "delta_e_kj_per_mol": 0.0}
{"conformer": "2", "shape": "C1-C2-C3-C4 92°; N8-C9-C10-O11 177°; C9-C10-O12-C13 -180°", "delta_e_kj_per_mol": 0.0}
{"conformer": "3", "shape": "C1-C2-C3-C4 2°; N8-C9-C10-O11 176°; C9-C10-O12-C13 -180°", "delta_e_kj_per_mol": 2.1}
{"conformer": "4", "shape": "C1-C2-C3-C4 90°; N8-C9-C10-O11 0°; C9-C10-O12-C13 180°", "delta_e_kj_per_mol": 7.0}

FC(F)(F)O/C=C/S

{"conformer": "1", "shape": "F1-C2-O5-C6 60°; C2-O5-C6-C7 -166°; C6-C7-S8-H11 126°", "delta_e_kj_per_mol": 0.0}
{"conformer": "2", "shape": "F1-C2-O5-C6 60°; C2-O5-C6-C7 179°; C6-C7-S8-H11 0°", "delta_e_kj_per_mol": 3.4}
{"conformer": "3", "shape": "F1-C2-O5-C6 -61°; C2-O5-C6-C7 0°; C6-C7-S8-H11 1°", "delta_e_kj_per_mol": 8.6}
{"conformer": "4", "shape": "F1-C2-O5-C6 -179°; C2-O5-C6-C7 -1°; C6-C7-S8-H11 -179°", "delta_e_kj_per_mol": 9.9}